Proton affinities (calculated, isolated molecules, 298.15 K, machine-learned potential, ±2 kJ/mol)

OCC(CS)c1cccs1:

ion formed           atom  proton affinity (kJ/mol)
OCC(C[SH2+])c1cccs1  S     845
[OH2+]CC(CS)c1cccs1  O     843

OCC(Cc1ccc(F)cc1)c1ccccc1:

ion formed                      atom  proton affinity (kJ/mol)
[OH2+]CC(Cc1ccc(F)cc1)c1ccccc1  O     827